## Calculated conformers (isolated molecules, atoms numbered as in the SMILES, hydrogens last, ±0.1 kcal/mol)

### C[Si](C)(CNC(=O)[C@@H]1CCCCSC1)[C@H]1CC[C@@H]2CCC[C@@H]21

| conformer | shape | ΔE (kcal/mol) |
| --- | --- | --- |
| 1 | C1-Si2-C4-N5 66°; Si2-C4-N5-C6 105°; C4-N5-C6-O7 5°; N5-C6-C8-C9 -116°; C1-Si2-C15-C16 57° | 0.00 |
| 2 | C1-Si2-C4-N5 -49°; Si2-C4-N5-C6 88°; C4-N5-C6-O7 6°; N5-C6-C8-C9 86°; C1-Si2-C15-C16 -60° | 1.66 |
| 3 | C1-Si2-C4-N5 -61°; Si2-C4-N5-C6 94°; C4-N5-C6-O7 5°; N5-C6-C8-C9 110°; C1-Si2-C15-C16 67° | 1.78 |
| 4 | C1-Si2-C4-N5 -64°; Si2-C4-N5-C6 129°; C4-N5-C6-O7 -1°; N5-C6-C8-C9 -109°; C1-Si2-C15-C16 55° | 2.20 |
| 5 | C1-Si2-C4-N5 81°; Si2-C4-N5-C6 -82°; C4-N5-C6-O7 -4°; N5-C6-C8-C9 -131°; C1-Si2-C15-C16 -169° | 2.68 |

### C[Si](C)(CNC(=O)[C@@H]1CCCCSC1)[C@H]1CC[C@@H]2CCC[C@H]21

| conformer | shape | ΔE (kcal/mol) |
| --- | --- | --- |
| 1 | C1-Si2-C4-N5 45°; Si2-C4-N5-C6 147°; C4-N5-C6-O7 -2°; N5-C6-C8-C9 85°; C1-Si2-C15-C16 -177° | 0.00 |
| 2 | C1-Si2-C4-N5 -53°; Si2-C4-N5-C6 -138°; C4-N5-C6-O7 1°; N5-C6-C8-C9 74°; C1-Si2-C15-C16 52° | 0.36 |
| 3 | C1-Si2-C4-N5 62°; Si2-C4-N5-C6 96°; C4-N5-C6-O7 3°; N5-C6-C8-C9 -115°; C1-Si2-C15-C16 174° | 0.54 |
| 4 | C1-Si2-C4-N5 163°; Si2-C4-N5-C6 -87°; C4-N5-C6-O7 5°; N5-C6-C8-C9 87°; C1-Si2-C15-C16 59° | 0.88 |
| 5 | C1-Si2-C4-N5 171°; Si2-C4-N5-C6 -91°; C4-N5-C6-O7 0°; N5-C6-C8-C9 80°; C1-Si2-C15-C16 177° | 1.77 |

### CO[C@@H](O[C@@H]1CC[C@]1(N)OC)C(C)(C)[C@@]1(NO)CCO[C@@H]1NN

| conformer | shape | ΔE (kcal/mol) |
| --- | --- | --- |
| 1 | C1-O2-C3-O4 69°; O2-C3-O4-C5 45°; C3-O4-C5-C6 -121°; C7-C8-N9-H33 160°; C7-C8-O10-C11 73°; hydrogen bond N16-H···O4 2.07 Å; hydrogen bond N22-H···O17 2.11 Å | 0.00 |
| 2 | C1-O2-C3-O4 66°; O2-C3-O4-C5 -109°; C3-O4-C5-C6 -96°; C7-C8-N9-H33 49°; C7-C8-O10-C11 70°; hydrogen bond N22-H···O17 2.13 Å | 1.14 |
| 3 | C1-O2-C3-O4 68°; O2-C3-O4-C5 -152°; C3-O4-C5-C6 178°; C7-C8-N9-H33 174°; C7-C8-O10-C11 62°; hydrogen bond N16-H···O4 2.06 Å | 2.48 |
| 4 | C1-O2-C3-O4 116°; O2-C3-O4-C5 -65°; C3-O4-C5-C6 -71°; C7-C8-N9-H33 58°; C7-C8-O10-C11 -177° | 6.02 |